Calculated geometry (isolated molecules, Å, at the energy minimum)

O=S(=O)(CF)NCBr, C2H5BrFNO2S

Rotational constants (GHz): 2.126, 0.699, 0.606

13
O=S(=O)(CF)NCBr C2H5BrFNO2S
S 0.20 0.93 -0.67
H 0.03 -1.36 -1.27
H 1.60 -0.24 1.41
N -0.18 0.64 0.90
O 1.61 0.82 -0.79
O -0.53 2.09 -1.04
F -1.81 -0.54 -1.37
C 0.56 -0.27 1.69
H 0.42 -0.05 2.74
H -0.28 -0.23 -2.65
C -0.47 -0.45 -1.60
Br -0.00 -2.16 1.52
H -1.15 0.80 1.12

CSCSSCF, C3H7FS3

Rotational constants (GHz): 3.106, 0.700, 0.618

14
CSCSSCF C3H7FS3
F -2.35 0.64 -1.95
H -1.63 -1.03 -2.78
S 0.25 0.33 -2.23
H 1.84 0.94 2.50
H 2.12 -0.59 3.35
S 0.02 -0.62 2.30
H 0.03 1.13 0.63
H 2.32 -0.52 1.59
H -1.44 0.13 0.59
S 0.38 -0.90 -0.61
C 1.75 -0.14 2.44
H -1.52 0.46 -3.77
C -0.36 0.12 0.71
C -1.43 0.03 -2.77

N#CCc1ccc(-c2ccncc2)s1, C11H8N2S

Rotational constants (GHz): 1.852, 0.302, 0.268

22
N#CCc1ccc(-c2ccncc2)s1 C11H8N2S
C -0.54 -1.37 -0.57
H 1.90 1.26 -4.22
C -1.39 -1.89 0.44
C -0.05 -0.12 -0.26
H 0.34 -0.17 -2.96
H -0.28 -1.90 -1.47
H 3.11 3.22 -0.83
C 0.95 0.56 -2.43
S -0.65 0.41 1.27
C 2.49 2.46 -1.27
H -2.91 -2.21 2.62
C 0.85 0.71 -1.05
H -3.15 -0.48 2.82
C -1.60 -1.28 3.96
N -0.98 -1.29 4.94
C -2.39 -1.26 2.72
C 1.82 1.36 -3.15
C -1.54 -1.04 1.50
N 2.59 2.31 -2.59
C 1.65 1.70 -0.47
H -1.87 -2.86 0.39
H 1.64 1.86 0.60

C[C@H]1CCNCN1C, C6H14N2

Rotational constants (GHz): 2.894, 2.009, 1.455

22
C[C@H]1CCNCN1C C6H14N2
C 0.62 -2.03 -0.79
H -2.41 0.31 0.92
C -0.54 -0.74 1.05
H -1.03 -1.65 1.39
H 0.09 -2.95 -0.55
C -0.25 -0.83 -0.45
H -1.54 1.33 -1.16
H 0.87 -2.03 -1.85
C -1.41 0.48 1.34
H 1.83 0.73 0.51
H -1.21 -0.96 -0.96
H 2.34 -0.05 -1.00
H -1.55 0.62 2.41
C 1.67 0.70 -0.58
C -0.59 1.52 -0.65
H -0.07 2.00 1.25
H 1.96 1.66 -0.99
N -0.90 1.71 0.76
N 0.30 0.42 -0.99
H 0.41 -0.66 1.60
H 1.55 -2.02 -0.22
H -0.17 2.44 -1.05